# Conformers (calculated, gas phase, atoms numbered as in the SMILES, hydrogens last, ±0.1 kcal/mol)

## CCOc1nc(OC)c(/N=N/[C@H]2C[C@@H](SC)NCS2)nc1O

conformer	shape	relative energy (kcal/mol)
1	C1-C2-O3-C4 180°; C2-O3-C4-N5 0°; N5-C6-O7-C8 -2°; C6-C9-N10-N11 -177°; N10-N11-C12-C13 124°; N11 on C12 axial; S15 on C14 axial	0.00
2	C1-C2-O3-C4 179°; C2-O3-C4-N5 0°; N5-C6-O7-C8 2°; C6-C9-N10-N11 -164°; N10-N11-C12-C13 124°	1.58
3	C1-C2-O3-C4 -180°; C2-O3-C4-N5 0°; N5-C6-O7-C8 -1°; C6-C9-N10-N11 -174°; N10-N11-C12-C13 128°; N11 on C12 equatorial; S15 on C14 equatorial	2.61
4	C1-C2-O3-C4 81°; C2-O3-C4-N5 2°; N5-C6-O7-C8 -1°; C6-C9-N10-N11 178°; N10-N11-C12-C13 122°; N11 on C12 equatorial; S15 on C14 equatorial	2.99
5	C1-C2-O3-C4 -180°; C2-O3-C4-N5 -1°; N5-C6-O7-C8 -2°; C6-C9-N10-N11 26°; N10-N11-C12-C13 104°; N11 on C12 equatorial; S15 on C14 equatorial	4.48

## Nc1ccc([C@H]2N[C@H]2CF)cc1

conformer	shape	relative energy (kcal/mol)
1	H13-N1-C2-C3 156°; C4-C5-C6-N7 -170°; N7-C8-C9-F10 160°	0.00
2	H13-N1-C2-C3 27°; C4-C5-C6-N7 44°; N7-C8-C9-F10 163°	2.05
3	H13-N1-C2-C3 -27°; C4-C5-C6-N7 -145°; N7-C8-C9-F10 23°	3.86
4	H13-N1-C2-C3 156°; C4-C5-C6-N7 -173°; N7-C8-C9-F10 36°	4.21

## CSc1nccc(C=O)n1

conformer	shape	relative energy (kcal/mol)
1	C1-S2-C3-N4 0°; C6-C7-C8-O9 0°	0.00
2	C1-S2-C3-N4 -180°; C6-C7-C8-O9 0°	0.11
3	C1-S2-C3-N4 180°; C6-C7-C8-O9 -179°	3.39
4	C1-S2-C3-N4 0°; C6-C7-C8-O9 180°	4.42

## C=C[C@H](O)OC(=O)CC(=C)C

conformer	shape	relative energy (kcal/mol)
1	C1-C2-C3-O4 -126°; C2-C3-O4-H16 173°; C2-C3-O5-C6 -175°; C3-O5-C6-O7 -1°; O5-C6-C8-C9 -173°; hydrogen bond O4-H···O7 2.15 Å	0.00
2	C1-C2-C3-O4 -127°; C2-C3-O4-H16 173°; C2-C3-O5-C6 -175°; C3-O5-C6-O7 -3°; O5-C6-C8-C9 -99°; hydrogen bond O4-H···O7 2.13 Å	0.06
3	C1-C2-C3-O4 127°; C2-C3-O4-H16 169°; C2-C3-O5-C6 -176°; C3-O5-C6-O7 0°; O5-C6-C8-C9 49°; hydrogen bond O4-H···O7 2.14 Å	0.22
4	C1-C2-C3-O4 131°; C2-C3-O4-H16 169°; C2-C3-O5-C6 -174°; C3-O5-C6-O7 -1°; O5-C6-C8-C9 -180°; hydrogen bond O4-H···O7 2.16 Å	0.30

## C/N=C/CCOC

conformer	shape	relative energy (kcal/mol)
1	N2-C3-C4-C5 0°; C3-C4-C5-O6 -179°; C4-C5-O6-C7 -179°	0.00
2	N2-C3-C4-C5 112°; C3-C4-C5-O6 175°; C4-C5-O6-C7 179°	0.92
3	N2-C3-C4-C5 -135°; C3-C4-C5-O6 61°; C4-C5-O6-C7 -179°	0.93
4	N2-C3-C4-C5 124°; C3-C4-C5-O6 -50°; C4-C5-O6-C7 -64°	1.01
5	N2-C3-C4-C5 -107°; C3-C4-C5-O6 -178°; C4-C5-O6-C7 78°	2.23

## C/N=C\CCOC

conformer	shape	relative energy (kcal/mol)
1	N2-C3-C4-C5 -106°; C3-C4-C5-O6 67°; C4-C5-O6-C7 -177°	0.00
2	N2-C3-C4-C5 -101°; C3-C4-C5-O6 -176°; C4-C5-O6-C7 -180°	0.43
3	N2-C3-C4-C5 -109°; C3-C4-C5-O6 -63°; C4-C5-O6-C7 177°	0.61
4	N2-C3-C4-C5 150°; C3-C4-C5-O6 -56°; C4-C5-O6-C7 -66°	1.22
5	N2-C3-C4-C5 -91°; C3-C4-C5-O6 -173°; C4-C5-O6-C7 -74°	1.29